Computed geometry (gas phase, Å, at the energy minimum)

23
C9H10BrNO2
H -1.84 -1.01 1.17
H -1.27 0.79 -2.64
H 1.10 2.56 3.29
H 2.22 1.71 0.43
O -0.02 -2.81 -2.04
C -0.95 -0.41 1.01
Br -3.03 -0.49 -3.51
C 0.85 0.94 1.90
C 1.54 1.59 3.07
H 2.60 1.75 2.86
O 0.35 -0.98 -3.29
H 1.07 0.67 -1.48
C 0.68 0.54 -0.49
C -0.29 0.16 2.08
H 0.65 -3.16 -2.64
C -0.22 -1.53 -2.39
C -0.47 -0.23 -0.29
H 1.46 0.97 3.96
N -1.95 0.24 -2.12
C -1.21 -0.84 -1.46
H -1.93 -1.57 -1.10
H -0.67 0.01 3.09
C 1.33 1.12 0.60
SMILES: Cc1ccc([C@@H](NBr)C(=O)O)cc1

17
C3H5N3O3S3
N 0.92 -3.79 1.05
H 1.31 0.50 0.98
O -1.43 -0.40 0.40
O -1.69 0.41 -1.94
S 1.11 -2.66 2.24
S -1.14 0.56 -0.63
H -2.65 2.15 0.09
H -1.08 2.32 0.94
N 0.97 -3.22 -0.10
H 0.82 1.37 -1.65
C 1.17 -1.87 0.03
C 0.67 0.68 -0.81
N 1.30 -1.40 1.25
S 1.29 -0.91 -1.43
O 1.27 1.20 0.32
H -1.26 2.91 -0.74
C -1.56 2.16 -0.01
SMILES: CS(=O)(=O)[C@@H](O)Sc1nnsn1